## Calculated bonds broken and formed (gas phase, 298.15 K, bond dissociation enthalpies in kJ/mol, ±3 kJ/mol)

CC(=O)Nc1cccc(NC(=O)COC(C)=O)c1 + N -> CN + CC(=O)Nc1cccc(NC(=O)COC=O)c1: ΔH 82 kJ/mol
  broken: C-C in CC(=O)Nc1cccc(NC(=O)COC(C)=O)c1 399, N-H in N 449
  formed: C-N in CN 352, C-H in CC(=O)Nc1cccc(NC(=O)COC=O)c1 414

CC(=O)c1c[nH]c(S(C)(=O)=O)n1 + Cl -> CS(=O)(=O)c1nc(C(=O)CCl)c[nH]1 + [H][H]: ΔH 85 kJ/mol
  broken: C-H in CC(=O)c1c[nH]c(S(C)(=O)=O)n1 401, Cl-H in Cl 431
  formed: C-Cl in CS(=O)(=O)c1nc(C(=O)CCl)c[nH]1 312, H-H in [H][H] 435